Calculated bond dissociation enthalpies (isolated molecules, 298.15 K, ±0.02 eV):

C=CCCC(=C=O)c1ccc(C(F)(F)F)cc1

bond  radicals formed                                            bond dissociation enthalpy (eV)
C-C   [CH]=C (vinyl radical) + [CH2]CC(=C=O)c1ccc(C(F)(F)F)cc1   4.375
C-C   [CH2]C=C (allyl radical) + [CH2]C(=C=O)c1ccc(C(F)(F)F)cc1  2.840
C-C   [CH2]CC=C + O=C=[C]c1ccc(C(F)(F)F)cc1                      3.756
C-C   C=CCC[C]=C=O + FC(F)(F)c1cc[c]cc1                          4.594
C-C   C=CCCC(=C=O)c1cc[c]cc1 + F[C](F)F                          4.837
C-F   C=CCCC(=C=O)c1ccc([C](F)F)cc1 + [F] (fluorine atom)        5.142
C-H   [CH]=CCCC(=C=O)c1ccc(C(F)(F)F)cc1 + [H] (hydrogen atom)    4.834
C-H   C=[C]CCC(=C=O)c1ccc(C(F)(F)F)cc1 + [H] (hydrogen atom)     4.683
C-H   C=C[CH]CC(=C=O)c1ccc(C(F)(F)F)cc1 + [H] (hydrogen atom)    3.709
C-H   C=CC[CH]C(=C=O)c1ccc(C(F)(F)F)cc1 + [H] (hydrogen atom)    3.941
C-H   C=CCCC(=C=O)c1[c]cc(C(F)(F)F)cc1 + [H] (hydrogen atom)     4.887
C-H   C=CCCC(=C=O)c1c[c]c(C(F)(F)F)cc1 + [H] (hydrogen atom)     4.943

CSCC(Cl)C(F)F

bond  radicals formed                          bond dissociation enthalpy (eV)
C-S   [CH3] (methyl radical) + FC(F)C(Cl)C[S]  3.196
C-S   C[S] + [CH2]C(Cl)C(F)F                   3.124
C-C   [CH2]SC + FC(F)[CH]Cl                    3.505
C-Cl  CSC[CH]C(F)F + [Cl] (chlorine atom)      3.549
C-C   CSC[CH]Cl + F[CH]F                       3.863
C-F   CSCC(Cl)[CH]F + [F] (fluorine atom)      5.103
C-H   [CH2]SCC(Cl)C(F)F + [H] (hydrogen atom)  4.074
C-H   CS[CH]C(Cl)C(F)F + [H] (hydrogen atom)   3.949
C-H   CSC[C](Cl)C(F)F + [H] (hydrogen atom)    4.155
C-H   CSCC(Cl)[C](F)F + [H] (hydrogen atom)    4.341